Enthalpies of isomers (calculated, gas phase, 298.15 K, machine-learned potential, ±1 kJ/mol)

C10H17BrN2OSi

{"isomer": "C[Si](C)(C)[C@H]1CCc2nonc2[C@H](Br)C1", "delta_h_relative_to_the_lowest_isomer_listed_kj_per_mol": 0}
{"isomer": "C[Si](C)(C)[C@H]1CCc2nonc2[C@@H](Br)C1", "delta_h_relative_to_the_lowest_isomer_listed_kj_per_mol": 13}

C9H17NO

{"isomer": "CC(C)N1CC[C@H]2COC[C@H]21", "delta_h_relative_to_the_lowest_isomer_listed_kj_per_mol": 0}
{"isomer": "CC(C)N1CC[C@H]2COC[C@@H]21", "delta_h_relative_to_the_lowest_isomer_listed_kj_per_mol": 54}

C14H20O

{"isomer": "COc1ccc(/C=C(\\C)C(C)(C)C)cc1", "delta_h_relative_to_the_lowest_isomer_listed_kj_per_mol": 0}
{"isomer": "COc1ccc(/C=C(/C)C(C)(C)C)cc1", "delta_h_relative_to_the_lowest_isomer_listed_kj_per_mol": 18}

C6H15ClNP

{"isomer": "CP(C)C[C@H](CN)CCl", "delta_h_relative_to_the_lowest_isomer_listed_kj_per_mol": 0}
{"isomer": "CP(C)[C@H](CN)CCCl", "delta_h_relative_to_the_lowest_isomer_listed_kj_per_mol": 13}

C17H27N3

{"isomer": "N[C@H]1CCCC[C@@H]1NC[C@H]1CC[C@H]2Cc3[nH]ccc3[C@H]21", "delta_h_relative_to_the_lowest_isomer_listed_kj_per_mol": 0}
{"isomer": "N[C@H]1CCCC[C@H]1NC[C@H]1CC[C@@H]2Cc3[nH]ccc3[C@H]12", "delta_h_relative_to_the_lowest_isomer_listed_kj_per_mol": 5}
{"isomer": "N[C@H]1CCCC[C@H]1NC[C@H]1CC[C@H]2Cc3[nH]ccc3[C@H]21", "delta_h_relative_to_the_lowest_isomer_listed_kj_per_mol": 6}

C8H12ClNO

{"isomer": "CC(=O)N[C@H]1CCC=C[C@H]1Cl", "delta_h_relative_to_the_lowest_isomer_listed_kj_per_mol": 0}
{"isomer": "CC(=O)N[C@H]1CCC=C[C@@H]1Cl", "delta_h_relative_to_the_lowest_isomer_listed_kj_per_mol": 7}